Isomers (calculated, isolated molecules, 298.15 K, ±1.5 kJ/mol):

**C12H14BrF3OS3**

isomer: enthalpy above the lowest of these (kJ/mol)
- C=C([C@@H]1CC[C@](Br)(C(=O)C[C@@H]2C[C@@H](S)S2)S1)C(F)(F)F: 1.3
- C=C([C@@H]1CC[C@@](Br)(C(=O)C[C@@H]2C[C@@H](S)S2)S1)C(F)(F)F: 1.7
- C=C([C@@H]1CC[C@@](Br)(C(=O)C[C@H]2C[C@H](S)S2)S1)C(F)(F)F: 1.7
- C=C([C@@H]1CC[C@@](Br)(C(=O)C[C@H]2C[C@@H](S)S2)S1)C(F)(F)F: 0.0

**C5H5NO3**

- O=[N+]([O-])C=C=C[C@@H]1CO1: 560.7
- N#C[C@@H](O)/C=C\C(=O)O: 61.1
- O=CCC=C=C[N+](=O)[O-]: 467.1
- O=CC=C=CC[N+](=O)[O-]: 447.9
- N#C/C=C(/O)CC(=O)O: 0.0
- C#CC/C(O)=C/[N+](=O)[O-]: 450.0